Isomers (computed, gas phase, 298.15 K)

C12H18N2O (±0.2 kcal/mol)

isomer: relative enthalpy (kcal/mol)
CC(C)(C)[C@@H]1c2[nH]cnc2CC[C@@H]1C=O: 3.2
CC(C)(C)[C@@H]1c2[nH]cnc2CC[C@H]1C=O: 0.0

C6H8N2O4S (±0.6 kcal/mol)

COC(=O)c1ccc(S(N)(=O)=O)[nH]1: 2.2
CC(=O)Oc1nc(S(C)(=O)=O)c[nH]1: 4.3
CC(=O)Oc1cc(S(C)(=O)=O)[nH]n1: 19.8
COC(=O)CCOc1nsc(O)n1: 0.0
COC(=O)c1cc(S(C)(=O)=O)n[nH]1: 19.0
CC(=O)Nc1cc(S(C)(=O)=O)on1: 38.1
CS(=O)(=O)CC(=O)O/N=C\CC#N: 51.4
COC(=O)c1c[nH]nc1S(C)(=O)=O: 21.6

C10H21N3 (±0.2 kcal/mol)

CN(C)[C@@H]1C[C@@H]2CCNCC[C@H]2N1: 0.6
CN(C)[C@@H]1C[C@H]2CCNCC[C@H]2N1: 1.4
CN(C)[C@@H]1C[C@H]2CCNCC[C@@H]2N1: 0.0
CN(C)[C@@H]1C[C@@H]2CCNCC[C@@H]2N1: 0.3

C6H11ClOS (±0.4 kcal/mol)

CS[C@@H]1CCC[C@@H](Cl)O1: 0.0
CS[C@@H](CC=O)CCCl: 5.2